## Bond lengths and angles of CC(=O)O[C@@H](Cl)CCc1ccc(F)cc1 (computed, gas phase, atoms numbered as in the SMILES, hydrogens last)

bond: length (Å)
C1-C2: 1.496
C2=O3: 1.198
C2-O4: 1.366
O4-C5: 1.407
C5-Cl6: 1.795
C5-C7: 1.509
C7-C8: 1.529
C8-C9: 1.506
C9:C10: 1.394
C10:C11: 1.391
C11:C12: 1.382
C12-F13: 1.343
C12:C14: 1.383
C14:C15: 1.389
C15:C9: 1.396

angle: value (degrees)
C1-C2-O3: 126.5
C1-C2-O4: 110.3
O3-C2-O4: 123.3
C2-O4-C5: 115.8
O4-C5-Cl6: 109.2
O4-C5-C7: 107.8
Cl6-C5-C7: 110.8
C5-C7-C8: 113.4
C7-C8-C9: 112.5
C8-C9-C10: 121.1
C8-C9-C15: 120.4
C10-C9-C15: 118.5
C9-C10-C11: 121.2
C10-C11-C12: 118.5